Vibrations of CC[C@H]1C[C@H]1OC(F)(F)F, C6H9F3O, computed (isolated molecules, harmonic)

Vibrational wavenumbers, cm⁻¹: 28, 72, 99, 151, 177, 235, 276, 328, 421, 436, 495, 521, 611, 637, 693, 759, 801, 841, 871, 917, 972, 1006, 1043, 1057, 1090, 1122, 1149, 1180, 1200, 1209, 1246, 1267, 1306, 1308, 1349, 1407, 1417, 1437, 1494, 1503, 1508, 1515, 3039, 3046, 3089, 3116, 3125, 3153, 3156, 3194, 3248
Zero-point energy: 391 kJ/mol
Entropy at 298.15 K (vibrations below 60 cm^-1 counted as 60): 412.2 J/(mol K)
Rotational constants (GHz): 2.320, 0.819, 0.719